Proton affinities (computed, isolated molecules, 298.15 K, ±0.5 kcal/mol):

**Fc1cnnc(S)c1**

ion formed,atom,proton affinity (kcal/mol)
Fc1cn[nH+]c(S)c1,N,213.6
Fc1c[nH+]nc(S)c1,N,212.2
Fc1cnnc([SH2+])c1,S,174.8

**CSc1csc(O)n1**

ion formed,atom,proton affinity (kcal/mol)
CSc1csc(O)[nH+]1,N,215.8
C[SH+]c1csc(O)n1,S,199.5
CSc1csc([OH2+])n1,O,165.9

**NC(CB(O)O)[N+](=O)[O-]**

ion formed,atom,proton affinity (kcal/mol)
[NH3+]C(CB(O)O)[N+](=O)[O-],N,206.8

**O=Cc1ccsc1**

ion formed,atom,proton affinity (kcal/mol)
[OH+]=Cc1ccsc1,O,201.5

**NCC(=O)NC[N+](=O)[O-]**

ion formed,atom,proton affinity (kcal/mol)
[NH3+]CC(=O)NC[N+](=O)[O-],N,211.8
NCC(=[OH+])NC[N+](=O)[O-],O,207.3

**CC#Cc1cc[nH]n1**

ion formed,atom,proton affinity (kcal/mol)
CC#Cc1cc[nH][nH+]1,N,218.3